Proton affinity by substituent (calculated, gas phase, 298.15 K, ±2 kJ/mol)

substituent: molecule; product; proton affinity (kJ/mol)
chloro: CC(C)CNC(=O)OCCl; CC(C)CNC(=[OH+])OCCl; 855.5
cyano: CC(C)CNC(=O)OCC#N; CC(C)CNC(=[OH+])OCC#N; 837.6
trifluoromethyl: CC(C)CNC(=O)OCC(F)(F)F; CC(C)CNC(=[OH+])OCC(F)(F)F; 842.3
H: COC(=O)NCC(C)C; COC(=[OH+])NCC(C)C; 873.0
amino: CC(C)CNC(=O)OCN; CC(C)CNC(=[OH+])OCN; 907.1